Conformers (computed, isolated molecules, atoms numbered as in the SMILES, hydrogens last, ±0.004 eV):

COC(=O)CN(C)[C@H](O)C[C@]1(F)CCCC[C@H](NN)C1

| conformer | shape | ΔE (eV) |
| --- | --- | --- |
| 1 | C1-O2-C3-O4 0°; O2-C3-C5-N6 -180°; C3-C5-N6-C7 161°; C5-N6-C8-O9 -69°; N6-C8-O9-H30 -165° | 0.000 |
| 2 | C1-O2-C3-O4 2°; O2-C3-C5-N6 -152°; C3-C5-N6-C7 64°; C5-N6-C8-O9 79°; N6-C8-O9-H30 -45°; hydrogen bond O9-H···O4 1.85 Å | 0.008 |
| 3 | C1-O2-C3-O4 -2°; O2-C3-C5-N6 -104°; C3-C5-N6-C7 151°; C5-N6-C8-O9 -73°; N6-C8-O9-H30 167° | 0.108 |
| 4 | C1-O2-C3-O4 1°; O2-C3-C5-N6 180°; C3-C5-N6-C7 72°; C5-N6-C8-O9 -62°; N6-C8-O9-H30 -75° | 0.118 |
| 5 | C1-O2-C3-O4 1°; O2-C3-C5-N6 -1°; C3-C5-N6-C7 -81°; C5-N6-C8-O9 52°; N6-C8-O9-H30 67° | 0.166 |

COC(=O)CN(C)C1(C#N)CCCC1

| conformer | shape | ΔE (eV) |
| --- | --- | --- |
| 1 | C1-O2-C3-O4 4°; O2-C3-C5-N6 100°; C3-C5-N6-C7 64°; C5-N6-C8-C9 74° | 0.000 |
| 2 | C1-O2-C3-O4 5°; O2-C3-C5-N6 69°; C3-C5-N6-C7 -77°; C5-N6-C8-C9 -76° | 0.005 |
| 3 | C1-O2-C3-O4 0°; O2-C3-C5-N6 176°; C3-C5-N6-C7 -72°; C5-N6-C8-C9 60° | 0.016 |
| 4 | C1-O2-C3-O4 -2°; O2-C3-C5-N6 161°; C3-C5-N6-C7 145°; C5-N6-C8-C9 -65° | 0.053 |
| 5 | C1-O2-C3-O4 -1°; O2-C3-C5-N6 -41°; C3-C5-N6-C7 150°; C5-N6-C8-C9 -65° | 0.075 |

COC(=O)CN(C)[C@H]1C[C@H](S(=O)(=O)c2nnn[nH]2)C[C@H]2CC[C@@H]21

| conformer | shape | ΔE (eV) |
| --- | --- | --- |
| 1 | C1-O2-C3-O4 0°; O2-C3-C5-N6 175°; C3-C5-N6-C7 163°; C5-N6-C8-C9 148°; C9-C10-S11-O12 -55°; N6 on C8 equatorial; S11 on C10 axial; C21 on C20 equatorial; C22 on C23 equatorial; hydrogen bond N18-H···O4 1.87 Å | 0.000 |
| 2 | C1-O2-C3-O4 -3°; O2-C3-C5-N6 -70°; C3-C5-N6-C7 78°; C5-N6-C8-C9 86°; C9-C10-S11-O12 48°; N6 on C8 equatorial; S11 on C10 axial; C21 on C20 equatorial; C22 on C23 equatorial; hydrogen bond N18-H···O4 1.83 Å | 0.081 |
| 3 | C1-O2-C3-O4 0°; O2-C3-C5-N6 179°; C3-C5-N6-C7 68°; C5-N6-C8-C9 -154°; C9-C10-S11-O12 177°; N6 on C8 equatorial; S11 on C10 axial; C21 on C20 equatorial; C22 on C23 equatorial | 0.161 |
| 4 | C1-O2-C3-O4 3°; O2-C3-C5-N6 160°; C3-C5-N6-C7 150°; C5-N6-C8-C9 66°; C9-C10-S11-O12 -46°; N6 on C8 equatorial; S11 on C10 axial; C21 on C20 equatorial; C22 on C23 equatorial | 0.226 |
| 5 | C1-O2-C3-O4 0°; O2-C3-C5-N6 -178°; C3-C5-N6-C7 74°; C5-N6-C8-C9 77°; C9-C10-S11-O12 -85°; N6 on C8 equatorial; S11 on C10 axial; C21 on C20 equatorial; C22 on C23 equatorial | 0.235 |